A distorted molecule, computed positions (Å) and forces (eV/Å, ±0.009). Atoms in the order of the SMILES, hydrogens last

# CC[C@@H]1COC(=O)[C@H]1COC

Energy above the relaxed shape: 0.951 eV

atom	x (Å)	y (Å)	z (Å)	Fx (eV/Å)	Fy (eV/Å)	Fz (eV/Å)
C1	0.003	2.778	-1.102	-0.013	0.047	-0.022
C2	-0.569	1.414	-0.743	-0.016	-0.040	0.027
C3	0.502	0.338	-0.657	0.042	0.066	0.060
C4	1.228	0.097	-1.980	-0.040	-0.048	-0.013
O5	1.711	-1.255	-1.932	0.000	0.027	-0.005
C6	1.016	-1.965	-1.013	0.054	-0.159	0.010
O7	1.224	-3.125	-0.806	0.004	0.092	-0.060
C8	0.002	-1.065	-0.331	-0.191	-0.355	0.068
C9	-0.121	-1.418	1.133	-1.179	-2.948	0.383
O10	-1.109	-0.594	1.710	0.287	-0.519	-0.182
C11	-1.286	-0.887	3.078	-0.042	0.065	0.108
H12	-0.777	3.538	-1.123	0.016	-0.026	-0.003
H13	0.750	3.091	-0.372	0.007	-0.005	0.005
H14	0.480	2.770	-2.083	-0.005	-0.005	0.016
H15	-1.091	1.460	0.212	0.009	0.008	-0.018
H16	-1.307	1.110	-1.491	-0.003	0.003	-0.002
H17	1.241	0.623	0.099	0.010	0.007	0.000
H18	2.085	0.742	-2.142	0.018	0.021	0.000
H19	0.542	0.189	-2.827	0.009	0.005	0.016
H20	-0.963	-1.238	-0.819	0.014	0.018	0.005
H21	0.842	-1.261	1.636	-0.107	-0.323	0.085
H22	-0.463	-2.792	1.271	1.080	4.082	-0.406
H23	-2.056	-0.220	3.456	0.024	0.005	-0.017
H24	-0.360	-0.723	3.637	-0.001	-0.013	0.000
H25	-1.604	-1.923	3.220	0.022	-0.005	-0.063